**Calculated conformers (isolated molecules, atoms numbered as in the SMILES, hydrogens last, machine-learned potential, ±0.004 eV)**

FC(F)(F)[C@H]1CCC[C@H](Br)O1:

| conformer | shape | ΔE (eV) |
| --- | --- | --- |
| 1 | F1-C2-C5-C6 60°; C2 on C5 equatorial; Br10 on C9 axial | 0.000 |
| 2 | F1-C2-C5-C6 176° | 0.196 |

FC(F)(F)[C@H]1CCC[C@@H](Br)O1:

| conformer | shape | ΔE (eV) |
| --- | --- | --- |
| 1 | F1-C2-C5-C6 180°; C2 on C5 equatorial; Br10 on C9 equatorial | 0.000 |
| 2 | F1-C2-C5-C6 176° | 0.199 |

CN[C@]1(C(F)(F)F)C[C@H](O)C[C@H]2CC[C@@]21N(C)CF:

| conformer | shape | ΔE (eV) |
| --- | --- | --- |
| 1 | C1-N2-C3-C4 57°; N2-C3-C4-F5 179°; C8-C9-O10-H27 -49°; C14-C15-N16-C17 -54°; C15-N16-C18-F19 91°; N2 on C3 axial; C4 on C3 equatorial; O10 on C9 axial; C13 on C12 equatorial; C14 on C15 equatorial; N16 on C15 axial; hydrogen bond O10-H···N2 2.06 Å | 0.000 |
| 2 | C1-N2-C3-C4 -48°; N2-C3-C4-F5 71°; C8-C9-O10-H27 -53°; C14-C15-N16-C17 -54°; C15-N16-C18-F19 91°; N2 on C3 axial; C4 on C3 equatorial; O10 on C9 axial; C13 on C12 equatorial; C14 on C15 equatorial; N16 on C15 axial; hydrogen bond O10-H···N2 2.08 Å | 0.019 |
| 3 | C1-N2-C3-C4 79°; N2-C3-C4-F5 -56°; C8-C9-O10-H27 178°; C14-C15-N16-C17 -37°; C15-N16-C18-F19 -83°; N2 on C3 axial; C4 on C3 equatorial; O10 on C9 axial; C13 on C12 equatorial; C14 on C15 equatorial; N16 on C15 axial | 0.026 |
| 4 | C1-N2-C3-C4 78°; N2-C3-C4-F5 -56°; C8-C9-O10-H27 177°; C14-C15-N16-C17 120°; C15-N16-C18-F19 91°; N2 on C3 axial; C4 on C3 equatorial; O10 on C9 axial; C13 on C12 equatorial; C14 on C15 equatorial; N16 on C15 axial | 0.040 |
| 5 | C1-N2-C3-C4 -51°; N2-C3-C4-F5 -165°; C8-C9-O10-H27 -71°; C14-C15-N16-C17 -36°; C15-N16-C18-F19 -81° | 0.116 |